Proton affinities, calculated (isolated molecules, 298.15 K, ±2 kJ/mol)

CC(C)(C)c1cc2ccc(C#N)cc2o1:

ion formed	atom	proton affinity (kJ/mol)
CC(C)(C)c1cc2ccc(C#[NH+])cc2o1	N	842.5

CCC(=NC)B(O)O:

ion formed	atom	proton affinity (kJ/mol)
CCC(=[NH+]C)B(O)O	N	963.9

CCC1CCC(N(C)C)CC1CCO:

ion formed	atom	proton affinity (kJ/mol)
CCC1CCC([NH+](C)C)CC1CCO	N	1004.3

CC(=O)Oc1ccc(N)o1:

ion formed	atom	proton affinity (kJ/mol)
CC(=O)Oc1ccc([NH3+])o1	N	857.5
CC(=[OH+])Oc1ccc(N)o1	O	833.0